# Geometry (calculated, isolated molecules, Å, at the energy minimum)

29
C11H15NOS
H -0.5649 -0.3944 -2.2730
C 0.2913 1.3248 1.5358
H 1.6114 1.3253 3.2244
H -1.6482 -3.3377 -0.1562
C -0.0083 1.9292 0.3124
C -0.5465 0.1734 2.0307
H 0.4899 -1.6717 -2.8965
H -0.8606 1.5768 -0.2547
H -1.3263 -3.3513 -2.5563
S 0.6584 -3.3257 -0.3793
H 0.5342 3.4373 -1.1089
C -0.9894 -2.5822 -0.5918
H 1.3535 -2.3763 -1.0161
C 0.7744 2.9730 -0.1628
C 2.1611 2.8355 1.7992
C -0.5470 -1.3532 -2.7913
C -1.2543 -1.3041 0.2142
N -0.3960 -1.0163 1.2124
H -2.4293 -2.0692 -2.0569
H -1.6030 0.4344 2.0078
C 1.3772 1.7862 2.2730
O -2.2379 -0.6255 -0.0425
H 2.4687 4.2422 0.2091
H 3.0013 3.1860 2.3818
C 1.8620 3.4280 0.5794
H -0.2724 -0.0748 3.0552
C -1.3872 -2.3856 -2.0548
H -0.9397 -1.1953 -3.7942
H 0.4274 -1.5887 1.3000

Structure: CC[C@@H](S)C(=O)NCc1ccccc1

33
C11H19NOS
H 0.3017 -1.6096 -1.8006
H -1.6432 2.0974 2.8012
C 0.0934 0.8274 -2.5668
C 0.9505 -0.8854 -1.3011
C 0.7154 0.9998 0.4437
H 0.4096 2.5919 1.8240
H -3.2932 0.6175 2.1915
C -0.4992 -1.1490 0.6838
H -0.7648 0.5936 2.8833
C -1.2434 1.2863 2.1883
O -0.1884 -2.4709 0.2966
C -2.4433 0.6174 1.5101
C 1.9994 -1.6878 -0.5765
H -1.6220 -0.2663 -1.7400
H 0.3110 1.8943 -2.6019
C -0.9007 0.4833 -1.4168
H -0.7684 2.5627 0.5424
H 2.6506 -1.0424 0.0160
C 0.0145 -0.1143 -0.3423
N 1.3453 0.0634 -2.3281
S -2.2648 -1.1361 1.0616
H 1.2898 1.6360 -0.2349
H -0.3256 0.5464 -3.5317
C -0.2206 1.9206 1.2368
H -1.4559 1.3618 -1.0977
H 1.3621 -3.7036 0.0025
H 0.0240 -0.9594 1.6277
C 1.2242 -2.6783 0.3336
H 1.4384 0.5523 1.1315
H 2.0477 0.6878 -1.9524
H 2.6263 -2.2273 -1.2847
H -2.7341 1.1899 0.6299
H 1.5637 -2.5992 1.3710

Structure: C1CC[C@@]23CCN[C@H]2CCO[C@@H]3SC1